# Electron affinities of radicals (calculated, gas phase, 298.15 K, from a machine-learned potential, ±2 kJ/mol)

radical: anion; electron affinity (kJ/mol)
COC1(C([O])=O)CCOC(Br)C1: COC1(C(=O)[O-])CCOC(Br)C1; 386
O=C[C]1CCCN1: O=C[C-]1CCCN1; 86
O=CC1CCC[N]1: O=CC1CCC[N-]1; 128
[C]#CC1CC(C(C)(C)C)CO1: [C-]#CC1CC(C(C)(C)C)CO1; 303
[CH2]C(=O)CC(CO)CO: [CH2-]C(=O)CC(CO)CO; 225
CC(=O)[CH]C(CO)CO: CC(=O)[CH-]C(CO)CO; 238
CC(=O)CC(C[O])CO: CC(=O)CC(C[O-])CO; 279
[NH]C1CC(=O)N(c2ccccc2)C1: [NH-]C1CC(=O)N(c2ccccc2)C1; 148
NC1[CH]C(=O)N(c2ccccc2)C1: NC1[CH-]C(=O)N(c2ccccc2)C1; 198
O=C1OC(c2ccccc2)C[C]1c1ccccc1: O=C1OC(c2ccccc2)C[C-]1c1ccccc1; 210
C1=C[N]C(C2CO2)=C1: c1c[n-]c(C2CO2)c1; 224